## Vibrations (computed, gas phase, harmonic)

### C#C[C@@]1(N(C)CO[Si](C)(C)C)O[C@@H](C(=O)OC)N[C@@](Cl)(SC)[C@@H]1N, C14H26ClN3O4SSi

Vibrational wavenumbers, cm⁻¹: 20, 30, 42, 47, 59, 76, 79, 88, 105, 106, 125, 126, 134, 137, 146, 150, 157, 162, 166, 171, 172, 179, 190, 201, 203, 224, 246, 250, 270, 288, 293, 304, 308, 322, 330, 354, 376, 382, 399, 437, 441, 486, 522, 580, 591, 610, 618, 636, 642, 663, 672, 677, 686, 691, 701, 708, 730, 765, 768, 774, 805, 824, 844, 862, 870, 904, 908, 941, 969, 980, 988, 1012, 1024, 1050, 1054, 1080, 1090, 1104, 1130, 1166, 1174, 1185, 1186, 1222, 1234, 1240, 1280, 1286, 1287, 1290, 1295, 1298, 1348, 1369, 1370, 1386, 1405, 1417, 1448, 1454, 1459, 1460, 1465, 1468, 1468, 1472, 1475, 1477, 1489, 1493, 1495, 1497, 1507, 1512, 1529, 1642, 1803, 2160, 2983, 2994, 3014, 3022, 3026, 3030, 3042, 3048, 3068, 3099, 3102, 3102, 3108, 3111, 3114, 3119, 3120, 3138, 3154, 3155, 3183, 3190, 3454, 3488, 3553, 3578
Zero-point energy: 10.939 eV
Entropy at 298.15 K (vibrations below 60 cm^-1 counted as 60): 792.8 J/(mol K)
Rotational constants (GHz): 0.290, 0.145, 0.118

### C#C[C@@]1(N(C)CO[Si](C)(C)C)O[C@@H](C(=O)OC)N[C@](Cl)(SC)[C@@H]1N, C14H26ClN3O4SSi

Vibrational wavenumbers, cm⁻¹: 22, 28, 32, 41, 60, 70, 76, 82, 86, 99, 123, 126, 132, 136, 143, 151, 154, 161, 167, 177, 185, 188, 199, 201, 217, 223, 240, 247, 266, 274, 290, 296, 316, 323, 330, 357, 368, 386, 394, 447, 458, 475, 523, 583, 608, 621, 627, 642, 646, 653, 674, 677, 691, 701, 701, 740, 751, 765, 774, 798, 799, 814, 844, 864, 871, 901, 902, 916, 972, 984, 989, 1000, 1034, 1052, 1071, 1073, 1092, 1094, 1123, 1138, 1168, 1182, 1186, 1196, 1222, 1234, 1283, 1286, 1289, 1295, 1297, 1319, 1348, 1359, 1367, 1383, 1391, 1404, 1448, 1454, 1458, 1460, 1465, 1467, 1467, 1471, 1477, 1483, 1493, 1496, 1497, 1498, 1507, 1515, 1534, 1653, 1809, 2160, 2979, 3013, 3023, 3024, 3030, 3048, 3055, 3069, 3102, 3104, 3105, 3108, 3112, 3114, 3114, 3118, 3119, 3150, 3154, 3157, 3180, 3187, 3455, 3490, 3513, 3575
Zero-point energy: 10.947 eV
Entropy at 298.15 K (vibrations below 60 cm^-1 counted as 60): 795.0 J/(mol K)
Rotational constants (GHz): 0.280, 0.147, 0.121